# Proton affinities (calculated, gas phase, 298.15 K, from a machine-learned potential, ±2 kJ/mol)

## C=C(C)S

ion formed	atom	proton affinity (kJ/mol)
C=C(C)[SH2+]	S	774.7

## NCC1COC(C(=O)O)C1

ion formed	atom	proton affinity (kJ/mol)
[NH3+]CC1COC(C(=O)O)C1	N	966.8
NCC1COC(C(O)=[OH+])C1	O	851.5

## C1CC(C2CS2)C1

ion formed	atom	proton affinity (kJ/mol)
C1CC(C2C[SH+]2)C1	S	840.5

## COc1csc(-c2ccccc2)n1

ion formed	atom	proton affinity (kJ/mol)
COc1csc(-c2ccccc2)[nH+]1	N	939.0
C[OH+]c1csc(-c2ccccc2)n1	O	784.6

## C=CPC[Si](C)(C)C

ion formed	atom	proton affinity (kJ/mol)
C=C[PH2+]C[Si](C)(C)C	P	937.5

## CC(=O)C1CC(Cc2ccccc2)CO1

ion formed	atom	proton affinity (kJ/mol)
CC(=[OH+])C1CC(Cc2ccccc2)CO1	O	880.6
CC(=O)C1CC(Cc2ccccc2)C[OH+]1	O	873.6